## Calculated conformers (isolated molecules, atoms numbered as in the SMILES, hydrogens last, ±0.1 kcal/mol)

### CO[C@@H](NC(=O)c1ccccc1)N(C)C

conformer: shape | ΔE (kcal/mol)
1: C1-O2-C3-N4 173°; O2-C3-N4-C5 -135°; C3-N4-C5-O6 -8°; N4-C5-C7-C8 23°; O2-C3-N13-C14 171° | 0.00
2: C1-O2-C3-N4 71°; O2-C3-N4-C5 -104°; C3-N4-C5-O6 -1°; N4-C5-C7-C8 23°; O2-C3-N13-C14 174° | 0.65
3: C1-O2-C3-N4 72°; O2-C3-N4-C5 -115°; C3-N4-C5-O6 -2°; N4-C5-C7-C8 157°; O2-C3-N13-C14 174° | 0.73
4: C1-O2-C3-N4 67°; O2-C3-N4-C5 -105°; C3-N4-C5-O6 10°; N4-C5-C7-C8 157°; O2-C3-N13-C14 -50° | 1.52
5: C1-O2-C3-N4 -56°; O2-C3-N4-C5 -82°; C3-N4-C5-O6 -6°; N4-C5-C7-C8 -159°; O2-C3-N13-C14 51° | 2.43

### CO[C@@H](NC(=O)c1ccccc1)SC

1: C1-O2-C3-N4 71°; O2-C3-N4-C5 -110°; C3-N4-C5-O6 2°; N4-C5-C7-C8 -158°; O2-C3-S13-C14 175° | 0.00
2: C1-O2-C3-N4 73°; O2-C3-N4-C5 -111°; C3-N4-C5-O6 -1°; N4-C5-C7-C8 159°; O2-C3-S13-C14 54° | 0.04
3: C1-O2-C3-N4 158°; O2-C3-N4-C5 -89°; C3-N4-C5-O6 -7°; N4-C5-C7-C8 20°; O2-C3-S13-C14 169° | 0.16
4: C1-O2-C3-N4 164°; O2-C3-N4-C5 -128°; C3-N4-C5-O6 1°; N4-C5-C7-C8 156°; O2-C3-S13-C14 174° | 0.31
5: C1-O2-C3-N4 -55°; O2-C3-N4-C5 -96°; C3-N4-C5-O6 1°; N4-C5-C7-C8 159°; O2-C3-S13-C14 48° | 0.85

### CO[C@@H](O)NC(=O)c1ccccc1

1: C1-O2-C3-O4 64°; O2-C3-O4-H18 179°; O2-C3-N5-C6 -177°; C3-N5-C6-O7 -3°; N5-C6-C8-C9 18°; hydrogen bond O4-H···O7 2.12 Å | 0.00
2: C1-O2-C3-O4 62°; O2-C3-O4-H18 77°; O2-C3-N5-C6 -82°; C3-N5-C6-O7 -12°; N5-C6-C8-C9 152°; hydrogen bond O4-H···O7 1.83 Å | 0.85
3: C1-O2-C3-O4 -48°; O2-C3-O4-H18 172°; O2-C3-N5-C6 -176°; C3-N5-C6-O7 10°; N5-C6-C8-C9 161°; hydrogen bond O4-H···O7 1.91 Å | 1.17
4: C1-O2-C3-O4 172°; O2-C3-O4-H18 -34°; O2-C3-N5-C6 103°; C3-N5-C6-O7 -5°; N5-C6-C8-C9 -25° | 1.64
5: C1-O2-C3-O4 86°; O2-C3-O4-H18 36°; O2-C3-N5-C6 83°; C3-N5-C6-O7 -6°; N5-C6-C8-C9 23° | 3.01

### COCNC(=O)c1ccccc1

1: C1-O2-C3-N4 -70°; O2-C3-N4-C5 102°; C3-N4-C5-O6 5°; N4-C5-C7-C8 26° | 0.00
2: C1-O2-C3-N4 -70°; O2-C3-N4-C5 99°; C3-N4-C5-O6 6°; N4-C5-C7-C8 -166° | 0.10
3: C1-O2-C3-N4 176°; O2-C3-N4-C5 -95°; C3-N4-C5-O6 -13°; N4-C5-C7-C8 153° | 2.00
4: C1-O2-C3-N4 66°; O2-C3-N4-C5 100°; C3-N4-C5-O6 164°; N4-C5-C7-C8 146° | 3.29

### CS(=O)(=O)[C@@H](C#N)NC(=O)c1ccccc1

1: C1-S2-C5-C6 170°; S2-C5-N8-C9 100°; C5-N8-C9-O10 1°; N8-C9-C11-C12 159° | 0.00
2: C1-S2-C5-C6 48°; S2-C5-N8-C9 114°; C5-N8-C9-O10 10°; N8-C9-C11-C12 28° | 0.66
3: C1-S2-C5-C6 49°; S2-C5-N8-C9 106°; C5-N8-C9-O10 10°; N8-C9-C11-C12 -21° | 0.74
4: C1-S2-C5-C6 -35°; S2-C5-N8-C9 -69°; C5-N8-C9-O10 -7°; N8-C9-C11-C12 19° | 1.19

### CS(=O)(=O)[C@@H](Cl)NC(=O)c1ccccc1

1: C1-S2-C5-Cl6 44°; S2-C5-N7-C8 144°; C5-N7-C8-O9 -1°; N7-C8-C10-C11 23° | 0.00
2: C1-S2-C5-Cl6 45°; S2-C5-N7-C8 132°; C5-N7-C8-O9 -1°; N7-C8-C10-C11 159° | 0.43
3: C1-S2-C5-Cl6 172°; S2-C5-N7-C8 108°; C5-N7-C8-O9 -1°; N7-C8-C10-C11 159° | 0.62
4: C1-S2-C5-Cl6 168°; S2-C5-N7-C8 128°; C5-N7-C8-O9 -3°; N7-C8-C10-C11 19° | 0.64